A distorted molecule: computed positions (Å) and forces (kcal/mol/Å, ±0.2); atoms in the order of the SMILES, hydrogens last

**CC[C@H]1C[C@H]1CC#N**

Energy above the relaxed shape: 12.9 kcal/mol

atom,x (Å),y (Å),z (Å),Fx (kcal/mol/Å),Fy (kcal/mol/Å),Fz (kcal/mol/Å)
C1,-1.129,-1.618,-0.988,64.0,10.0,-17.5
C2,-1.395,-0.355,-0.244,25.3,28.2,24.7
C3,-0.424,0.803,-0.560,-51.6,-57.6,-108.2
C4,-0.263,1.954,0.263,11.6,3.9,45.8
C5,0.882,0.957,0.042,36.7,23.9,5.6
C6,1.336,0.079,1.190,0.4,63.5,28.0
C7,2.019,-1.070,0.743,51.9,-97.7,-32.6
N8,2.588,-2.039,0.360,-34.5,60.4,22.7
H9,-0.086,-2.000,-0.817,-19.9,8.9,1.6
H10,-1.774,-2.388,-0.728,-30.8,-30.5,9.2
H11,-1.158,-1.445,-2.059,-6.8,-0.3,-4.8
H12,-2.390,-0.011,-0.417,-17.8,7.4,-6.0
H13,-1.336,-0.501,0.833,-2.7,-7.1,4.3
H14,-0.452,0.974,-1.696,3.6,-1.1,39.2
H15,-0.191,2.923,-0.124,4.1,25.0,-15.5
H16,-0.728,1.929,1.233,-1.7,-1.7,6.5
H17,1.709,1.345,-0.596,-17.9,-12.4,12.5
H18,0.494,-0.159,1.839,1.2,-5.8,-1.5
H19,2.041,0.693,1.833,-15.2,-17.2,-14.0